# Enthalpies of homolysis, calculated (isolated molecules, 298.15 K, ±0.4 kcal/mol)

## COCC(=O)CO

bond: radicals formed, enthalpy of homolysis (kcal/mol)
C-O: [CH3] (methyl radical) + [O]CC(=O)CO, 84.5
C-O: C[O] (methoxy radical) + [CH2]C(=O)CO, 78.2
C-C: [CH2]OC + O=[C]CO, 81.8
C-C: COC[C]=O + [CH2]O, 82.5
C-O: [CH2]C(=O)COC + [OH] (hydroxyl radical), 89.3
C-H: [CH2]OCC(=O)CO + [H] (hydrogen atom), 97.1
C-H: CO[CH]C(=O)CO + [H] (hydrogen atom), 83.9
C-H: COCC(=O)[CH]O + [H] (hydrogen atom), 80.1
O-H: COCC(=O)C[O] + [H] (hydrogen atom), 108.7

## CC(=O)N=CC(=O)O

C-C: [CH3] (methyl radical) + O=[C]N=CC(=O)O, 62.3
C-N: C[C]=O (acetyl radical) + [N]=CC(=O)O, 76.9
C-C: [CH]=NC(C)=O + O=[C]O, 88.9
C-O: CC(=O)N=C[C]=O + [OH] (hydroxyl radical), 101.7
C-H: [CH2]C(=O)N=CC(=O)O + [H] (hydrogen atom), 96.9
C-H: CC(=O)N=[C]C(=O)O + [H] (hydrogen atom), 99.2
O-H: CC(=O)N=CC([O])=O + [H] (hydrogen atom), 112.4

## CC(C)(C)CSCN

C-C: [CH3] (methyl radical) + C[C](C)CSCN, 85.3
C-C: C[C](C)C (tert-butyl radical) + [CH2]SCN, 78.9
C-S: [CH2]C(C)(C)C + NC[S], 74.1
C-S: CC(C)(C)C[S] + [CH2]N, 66.8
C-N: [CH2]SCC(C)(C)C + [NH2] (amino radical), 79.4
C-H: [CH2]C(C)(C)CSCN + [H] (hydrogen atom), 102.3
C-H: CC(C)(C)[CH]SCN + [H] (hydrogen atom), 92.7
C-H: CC(C)(C)CS[CH]N + [H] (hydrogen atom), 89.4
N-H: CC(C)(C)CSC[NH] + [H] (hydrogen atom), 100.3

## CCCCCCF

C-C: [CH3] (methyl radical) + [CH2]CCCCF, 89.4
C-C: [CH2]C (ethyl radical) + [CH2]CCCF, 88.5
C-C: [CH2]CC + [CH2]CCF, 89.0
C-C: [CH2]CCC + [CH2]CF, 90.0
C-C: [CH2]CCCC + [CH2]F, 91.9
C-F: [CH2]CCCCC + [F] (fluorine atom), 113.2
C-H: [CH2]CCCCCF + [H] (hydrogen atom), 101.4
C-H: C[CH]CCCCF + [H] (hydrogen atom), 98.7
C-H: CC[CH]CCCF + [H] (hydrogen atom), 99.0
C-H: CCC[CH]CCF + [H] (hydrogen atom), 99.1
C-H: CCCC[CH]CF + [H] (hydrogen atom), 99.9
C-H: CCCCC[CH]F + [H] (hydrogen atom), 99.6

## O=C(CBr)CBr

C-C: O=[C]CBr + [CH2]Br, 80.5
C-Br: [CH2]C(=O)CBr + [Br] (bromine atom), 62.1
C-H: O=C([CH]Br)CBr + [H] (hydrogen atom), 91.4

## OCOCCl

C-O: [OH] (hydroxyl radical) + [CH2]OCCl, 99.1
C-O: [CH2]O + [O]CCl, 89.1
C-O: [O]CO + [CH2]Cl, 84.9
C-Cl: [CH2]OCO + [Cl] (chlorine atom), 83.7
O-H: [O]COCCl + [H] (hydrogen atom), 104.9
C-H: O[CH]OCCl + [H] (hydrogen atom), 98.0
C-H: OCO[CH]Cl + [H] (hydrogen atom), 97.1

## O=C=C(Br)CCF

C-Br: O=C=[C]CCF + [Br] (bromine atom), 65.4
C-C: O=C=[C]Br + [CH2]CF, 91.7
C-C: [CH2]C(Br)=C=O + [CH2]F, 80.7
C-F: [CH2]CC(Br)=C=O + [F] (fluorine atom), 113.0
C-H: O=C=C(Br)[CH]CF + [H] (hydrogen atom), 89.8
C-H: O=C=C(Br)C[CH]F + [H] (hydrogen atom), 100.2